A relaxed molecule, computed positions (pm). Atoms in the order of the SMILES, hydrogens last

18
C7H10O
C -356.2 -105.2 25.6
C -212.6 -79.9 33.8
C -93.9 -59.2 40.9
C 47.6 -34.1 47.9
C 140.5 -102.2 -50.2
C 115.5 44.7 -62.3
C 223.4 141.0 -23.3
O 171.9 266.7 17.3
H -408.8 -18.4 -13.8
H -396.7 -127.6 124.1
H -376.9 -190.0 -39.4
H 87.5 -19.5 147.5
H 236.5 -134.2 -12.3
H 95.1 -167.5 -122.9
H 51.0 76.8 -142.8
H 288.7 161.8 -107.9
H 284.7 96.5 55.9
H 102.7 250.3 81.7

Bonds of each atom but hydrogen, with their lengths:
C1: C2 146.0, H9 108.9, H10 108.8, H11 108.8
C2: C1 146.0, C3 120.7
C3: C2 120.7, C4 143.9
C4: C3 143.9, C5 151.3, C6 151.5, H12 108.3
C5: C4 151.3, C6 149.5, H13 108.1, H14 107.8
C6: C4 151.5, C5 149.5, C7 149.8, H15 108.0
C7: C6 149.8, O8 141.8, H16 108.9, H17 109.6
O8: C7 141.8, H18 95.9

Triple bond: C2#C3

SMILES: CC#C[C@H]1C[C@@H]1CO